## Bond strengths of FC(F)c1ccon1 (calculated, gas phase, 298.15 K, ±0.02 eV)

bond	radicals formed	bond dissociation enthalpy (eV)
C-F	[F] (fluorine atom) + F[CH]c1ccon1	4.772
C-C	F[CH]F + [c]1ccon1	4.740
C-H	F[C](F)c1ccon1 + [H] (hydrogen atom)	4.495
C-H	FC(F)c1[c]con1 + [H] (hydrogen atom)	5.324
C-H	FC(F)c1c[c]on1 + [H] (hydrogen atom)	5.183